A distorted molecule: calculated positions (Å) and forces (kcal/mol/Å, ±0.2); atoms in the order of the SMILES, hydrogens last

C#CC(=C)CO/C=C/Cl

Energy above the relaxed shape: 11.0 kcal/mol

atom x y z Fx Fy Fz
C1 2.410 2.546 0.855 -137.2 -213.7 19.6
C2 1.723 1.458 0.970 80.4 125.9 -12.1
C3 0.926 0.271 1.029 1.3 2.8 -1.0
C4 1.022 -0.606 2.033 1.2 0.2 1.5
C5 -0.016 0.109 -0.130 -0.7 -0.1 -1.0
O6 -0.751 -1.087 0.023 0.2 -0.1 0.6
C7 -1.643 -1.361 -0.954 0.0 0.2 -0.5
C8 -1.892 -0.622 -2.037 -0.1 0.1 0.5
Cl9 -3.079 -1.145 -3.176 -0.1 0.0 -0.3
H10 2.941 3.363 0.789 55.4 85.1 -6.6
H11 1.718 -0.436 2.841 -0.3 -0.1 -0.4
H12 0.407 -1.491 2.048 -0.4 -0.3 -0.2
H13 0.553 0.083 -1.065 0.2 0.0 -0.2
H14 -0.695 0.965 -0.175 -0.1 0.1 0.1
H15 -2.166 -2.287 -0.771 0.0 -0.1 0.1
H16 -1.413 0.309 -2.285 0.2 -0.1 0.1